**Conformers, computed (isolated molecules, atoms numbered as in the SMILES, hydrogens last, machine-learned potential, ±0.1 kcal/mol)**

S[C@H]1[C@H](Cl)[C@@H]1C/C=C/C1CCCCCCC1:

{"conformer": "1", "shape": "H17-S1-C2-C3 78°; C3-C5-C6-C7 86°; C5-C6-C7-C8 -120°; C7-C8-C9-C10 0°", "delta_e_kcal_per_mol": 0.00}
{"conformer": "2", "shape": "H17-S1-C2-C3 77°; C3-C5-C6-C7 -153°; C5-C6-C7-C8 119°; C7-C8-C9-C10 6°", "delta_e_kcal_per_mol": 0.17}
{"conformer": "3", "shape": "H17-S1-C2-C3 -139°; C3-C5-C6-C7 -152°; C5-C6-C7-C8 115°; C7-C8-C9-C10 -119°", "delta_e_kcal_per_mol": 0.23}
{"conformer": "4", "shape": "H17-S1-C2-C3 -136°; C3-C5-C6-C7 -153°; C5-C6-C7-C8 -119°; C7-C8-C9-C10 -121°", "delta_e_kcal_per_mol": 0.35}
{"conformer": "5", "shape": "H17-S1-C2-C3 -138°; C3-C5-C6-C7 87°; C5-C6-C7-C8 -115°; C7-C8-C9-C10 119°", "delta_e_kcal_per_mol": 0.37}

C=C[C@H]1C[C@@H](N(C2CCCCC2)[C@@H](C)COC(F)(F)F)CS1:

{"conformer": "1", "shape": "C1-C2-C3-C4 125°; C4-C5-N6-C7 72°; C5-N6-C7-C8 -137°; C5-N6-C13-C14 -46°; N6-C13-C15-O16 174°; N6 on C7 equatorial", "delta_e_kcal_per_mol": 0.00}
{"conformer": "2", "shape": "C1-C2-C3-C4 125°; C4-C5-N6-C7 -139°; C5-N6-C7-C8 -53°; C5-N6-C13-C14 103°; N6-C13-C15-O16 66°; N6 on C7 equatorial", "delta_e_kcal_per_mol": 0.01}
{"conformer": "3", "shape": "C1-C2-C3-C4 9°; C4-C5-N6-C7 -141°; C5-N6-C7-C8 -50°; C5-N6-C13-C14 104°; N6-C13-C15-O16 -69°; N6 on C7 equatorial", "delta_e_kcal_per_mol": 2.28}
{"conformer": "4", "shape": "C1-C2-C3-C4 124°; C4-C5-N6-C7 -42°; C5-N6-C7-C8 161°; C5-N6-C13-C14 -94°; N6-C13-C15-O16 167°; N6 on C7 equatorial", "delta_e_kcal_per_mol": 2.81}
{"conformer": "5", "shape": "C1-C2-C3-C4 123°; C4-C5-N6-C7 -36°; C5-N6-C7-C8 160°; C5-N6-C13-C14 -92°; N6-C13-C15-O16 -83°; N6 on C7 equatorial", "delta_e_kcal_per_mol": 3.19}

OB(O)[C@H]1CCC=C1C1CC1:

{"conformer": "1", "shape": "H12-O1-B2-O3 1°; O1-B2-O3-H13 177°; O1-B2-C4-C5 94°; C7-C8-C9-C10 -138°", "delta_e_kcal_per_mol": 0.00}
{"conformer": "2", "shape": "H12-O1-B2-O3 -177°; O1-B2-O3-H13 0°; O1-B2-C4-C5 -150°; C7-C8-C9-C10 70°", "delta_e_kcal_per_mol": 0.96}
{"conformer": "3", "shape": "H12-O1-B2-O3 1°; O1-B2-O3-H13 179°; O1-B2-C4-C5 -17°; C7-C8-C9-C10 -99°", "delta_e_kcal_per_mol": 2.39}

C[Si](C)(C)[C@H]1CC[C@@H]1CN:

{"conformer": "1", "shape": "C1-Si2-C5-C6 176°; C7-C8-C9-N10 -173°; C8-C9-N10-H28 67°", "delta_e_kcal_per_mol": 0.00}
{"conformer": "2", "shape": "C1-Si2-C5-C6 -171°; C7-C8-C9-N10 -170°; C8-C9-N10-H28 -59°", "delta_e_kcal_per_mol": 0.06}
{"conformer": "3", "shape": "C1-Si2-C5-C6 64°; C7-C8-C9-N10 67°; C8-C9-N10-H28 -58°", "delta_e_kcal_per_mol": 0.17}
{"conformer": "4", "shape": "C1-Si2-C5-C6 70°; C7-C8-C9-N10 71°; C8-C9-N10-H28 67°", "delta_e_kcal_per_mol": 0.39}
{"conformer": "5", "shape": "C1-Si2-C5-C6 -176°; C7-C8-C9-N10 -55°; C8-C9-N10-H28 58°", "delta_e_kcal_per_mol": 0.79}

O=C(C#C[C@H]1C[C@H](Cl)NCN1)N[C@@H]1CCCCO1:

{"conformer": "1", "shape": "O1-C2-N12-C13 11°; C2-N12-C13-C14 -148°; C4 on C5 equatorial; Cl8 on C7 axial; N12 on C13 equatorial", "delta_e_kcal_per_mol": 0.00}
{"conformer": "2", "shape": "O1-C2-N12-C13 -165°; C2-N12-C13-C14 -159°; C4 on C5 equatorial; Cl8 on C7 axial; N12 on C13 equatorial", "delta_e_kcal_per_mol": 0.74}
{"conformer": "3", "shape": "O1-C2-N12-C13 -166°; C2-N12-C13-C14 -160°; C4 on C5 equatorial; Cl8 on C7 axial; N12 on C13 equatorial", "delta_e_kcal_per_mol": 0.84}
{"conformer": "4", "shape": "O1-C2-N12-C13 169°; C2-N12-C13-C14 70°; C4 on C5 equatorial; Cl8 on C7 axial; N12 on C13 equatorial", "delta_e_kcal_per_mol": 3.94}
{"conformer": "5", "shape": "O1-C2-N12-C13 12°; C2-N12-C13-C14 -150°; C4 on C5 equatorial; Cl8 on C7 axial; N12 on C13 equatorial", "delta_e_kcal_per_mol": 4.94}

O=C(C#C[C@H]1C[C@@H](Cl)NCN1)N[C@H]1CCCCO1:

{"conformer": "1", "shape": "O1-C2-N12-C13 175°; C2-N12-C13-C14 165°; C4 on C5 equatorial; Cl8 on C7 equatorial; N12 on C13 axial", "delta_e_kcal_per_mol": 0.00}
{"conformer": "2", "shape": "O1-C2-N12-C13 -5°; C2-N12-C13-C14 152°; C4 on C5 equatorial; Cl8 on C7 equatorial; N12 on C13 axial", "delta_e_kcal_per_mol": 0.52}
{"conformer": "3", "shape": "O1-C2-N12-C13 -11°; C2-N12-C13-C14 76°; C4 on C5 equatorial; Cl8 on C7 equatorial; N12 on C13 axial", "delta_e_kcal_per_mol": 1.13}
{"conformer": "4", "shape": "O1-C2-N12-C13 -13°; C2-N12-C13-C14 72°; C4 on C5 equatorial; Cl8 on C7 equatorial; N12 on C13 axial", "delta_e_kcal_per_mol": 1.15}
{"conformer": "5", "shape": "O1-C2-N12-C13 -12°; C2-N12-C13-C14 75°; C4 on C5 equatorial; Cl8 on C7 equatorial; N12 on C13 axial", "delta_e_kcal_per_mol": 1.57}